# Computed conformers (isolated molecules, atoms numbered as in the SMILES, hydrogens last, ±0.4 kJ/mol)

## CN(C)[C@H](Br)CC(N)=O

conformer	shape	ΔE (kJ/mol)
1	C1-N2-C4-Br5 -66°; N2-C4-C6-C7 -165°; C4-C6-C7-N8 -126°; C6-C7-N8-H19 24°	0.00
2	C1-N2-C4-Br5 65°; N2-C4-C6-C7 -63°; C4-C6-C7-N8 20°; C6-C7-N8-H19 8°; hydrogen bond N8-H···N2 2.10 Å	0.78
3	C1-N2-C4-Br5 64°; N2-C4-C6-C7 -64°; C4-C6-C7-N8 130°; C6-C7-N8-H19 8°	4.97
4	C1-N2-C4-Br5 73°; N2-C4-C6-C7 56°; C4-C6-C7-N8 67°; C6-C7-N8-H19 -177°	5.80
5	C1-N2-C4-Br5 -64°; N2-C4-C6-C7 -170°; C4-C6-C7-N8 52°; C6-C7-N8-H19 13°	15.66

## CN(C)C[C@H](Br)CC#N

conformer	shape	ΔE (kJ/mol)
1	C1-N2-C4-C5 80°; N2-C4-C5-Br6 180°; C4-C5-C7-C8 53°	0.00
2	C1-N2-C4-C5 74°; N2-C4-C5-Br6 174°; C4-C5-C7-C8 -81°	5.28
3	C1-N2-C4-C5 167°; N2-C4-C5-Br6 -62°; C4-C5-C7-C8 -66°	7.55
4	C1-N2-C4-C5 163°; N2-C4-C5-Br6 -65°; C4-C5-C7-C8 54°	10.19

## CN(C)C[C@H](Br)Cc1ccccc1

conformer	shape	ΔE (kJ/mol)
1	C1-N2-C4-C5 71°; N2-C4-C5-Br6 -179°; C4-C5-C7-C8 54°; C5-C7-C8-C9 -88°	0.00
2	C1-N2-C4-C5 71°; N2-C4-C5-Br6 -178°; C4-C5-C7-C8 -169°; C5-C7-C8-C9 -101°	2.99
3	C1-N2-C4-C5 160°; N2-C4-C5-Br6 84°; C4-C5-C7-C8 -64°; C5-C7-C8-C9 -81°	6.17
4	C1-N2-C4-C5 -169°; N2-C4-C5-Br6 176°; C4-C5-C7-C8 -87°; C5-C7-C8-C9 109°	7.36
5	C1-N2-C4-C5 170°; N2-C4-C5-Br6 -60°; C4-C5-C7-C8 -67°; C5-C7-C8-C9 -71°	7.66